Bond strengths (computed, isolated molecules, 298.15 K, from a machine-learned potential, ±0.5 kcal/mol):

ONC1CCCC1N=Cc1[nH]nnc1O

| bond | radicals formed | bond dissociation enthalpy (kcal/mol) |
| --- | --- | --- |
| N-O | [OH] + [NH]C1CCCC1N=Cc1[nH]nnc1O | 64.2 |
| C-N | [NH]O + Oc1nn[nH]c1C=NC1[CH]CCC1 | 70.0 |
| C-N | ONC1[CH]CCC1 + [N]=Cc1[nH]nnc1O | 80.1 |
| C-C | [CH]=NC1CCCC1NO + Oc1[c][nH]nn1 | 119.9 |
| C-O | ONC1CCCC1N=Cc1[c]nn[nH]1 + [OH] | 119.0 |
| O-H | [O]NC1CCCC1N=Cc1[nH]nnc1O + [H] | 75.8 |
| N-H | O[N]C1CCCC1N=Cc1[nH]nnc1O + [H] | 82.9 |
| C-H | ON[C]1CCCC1N=Cc1[nH]nnc1O + [H] | 94.2 |
| C-H | ONC1[CH]CCC1N=Cc1[nH]nnc1O + [H] | 97.2 |
| C-H | ONC1C[CH]CC1N=Cc1[nH]nnc1O + [H] | 96.8 |
| C-H | ONC1CC[CH]C1N=Cc1[nH]nnc1O + [H] | 97.9 |
| C-H | ONC1CCC[C]1N=Cc1[nH]nnc1O + [H] | 80.0 |
| C-H | ONC1CCCC1N=[C]c1[nH]nnc1O + [H] | 100.2 |
| N-H | ONC1CCCC1N=CC1=C(O)N=N[N]1 + [H] | 93.2 |
| O-H | [O]c1nn[nH]c1C=NC1CCCC1NO + [H] | 85.8 |

CC(=O)OCCCBr

| bond | radicals formed | bond dissociation enthalpy (kcal/mol) |
| --- | --- | --- |
| C-C | [CH3] + O=[C]OCCCBr | 94.4 |
| C-O | C[C]=O + [O]CCCBr | 99.8 |
| C-O | CC([O])=O + [CH2]CCBr | 89.5 |
| C-C | [CH2]OC(C)=O + [CH2]CBr | 87.7 |
| C-C | [CH2]COC(C)=O + [CH2]Br | 91.1 |
| C-Br | [CH2]CCOC(C)=O + [Br] | 71.6 |
| C-H | [CH2]C(=O)OCCCBr + [H] | 98.5 |
| C-H | CC(=O)O[CH]CCBr + [H] | 98.3 |
| C-H | CC(=O)OC[CH]CBr + [H] | 97.9 |
| C-H | CC(=O)OCC[CH]Br + [H] | 99.2 |

CCC(=O)C=CCS(C)(=O)=O

| bond | radicals formed | bond dissociation enthalpy (kcal/mol) |
| --- | --- | --- |
| C-C | [CH3] + [CH2]C(=O)C=CCS(C)(=O)=O | 84.2 |
| C-C | [CH2]C + CS(=O)(=O)CC=C[C]=O | 84.8 |
| C-C | CC[C]=O + [CH]=CCS(C)(=O)=O | 96.4 |
| C-C | [CH]=CC(=O)CC + [CH2]S(C)(=O)=O | 104.3 |
| C-S | [CH2]C=CC(=O)CC + C[S](=O)=O | 54.8 |
| C-S | CCC(=O)C=CC[S](=O)=O + [CH3] | 73.1 |
| C-H | [CH2]CC(=O)C=CCS(C)(=O)=O + [H] | 101.7 |
| C-H | C[CH]C(=O)C=CCS(C)(=O)=O + [H] | 90.4 |
| C-H | CCC(=O)[C]=CCS(C)(=O)=O + [H] | 109.2 |
| C-H | CCC(=O)C=[C]CS(C)(=O)=O + [H] | 108.9 |
| C-H | CCC(=O)C=C[CH]S(C)(=O)=O + [H] | 88.2 |
| C-H | [CH2]S(=O)(=O)CC=CC(=O)CC + [H] | 104.3 |